Calculated reaction energies (isolated molecules, 298.15 K, ±0.5 to 1 kcal/mol)

{"reaction": "Nc1ccc(CC(O)=Cc2cccs2)cc1 + C=CC=C → Nc1ccc(CC2(O)CC=CCC2c2cccs2)cc1", "type": "Diels-Alder reaction with 1,3-butadiene", "reaction_enthalpy_kcal_per_mol": -35.4}
{"reaction": "Nc1ccc(CC(O)=Cc2cccs2)cc1 + BrBr → Nc1ccc(CC(O)(Br)C(Br)c2cccs2)cc1", "type": "addition of bromine to the C=C bond", "reaction_enthalpy_kcal_per_mol": -23.6}
{"reaction": "Nc1ccc(CC(O)=Cc2cccs2)cc1 + ClCl → Nc1ccc(CC(O)=Cc2cccs2)c(Cl)c1 + Cl", "type": "chlorination of the aromatic ring", "reaction_enthalpy_kcal_per_mol": -30.0}
{"reaction": "Nc1ccc(CC(O)=Cc2cccs2)cc1 + Cl → Nc1ccc(CC(O)C(Cl)c2cccs2)cc1", "type": "addition of hydrogen chloride to the C=C bond", "reaction_enthalpy_kcal_per_mol": -7.1}
{"reaction": "C#CCOC(=O)C(N)C(=O)OC + [H][H] → C=CCOC(=O)C(N)C(=O)OC", "type": "hydrogenation of the C#C bond to C=C", "reaction_enthalpy_kcal_per_mol": -43.6}
{"reaction": "C#CCOC(=O)C(N)C(=O)OC + C → C#CCOC(=O)C(C)N + COC=O", "type": "exchange of groups with methane", "reaction_enthalpy_kcal_per_mol": 5.4}
{"reaction": "C#CCOC(=O)C(N)C(=O)OC + O → C#CCOC(=O)C(N)C(=O)O + CO", "type": "hydrolysis of the C(=O)-O bond", "reaction_enthalpy_kcal_per_mol": 4.5}
{"reaction": "C#CCOC(=O)C(N)C(=O)OC + ClCl → C#CC(Cl)OC(=O)C(N)C(=O)OC + Cl", "type": "chlorination of a saturated carbon", "reaction_enthalpy_kcal_per_mol": -26.1}
{"reaction": "CC(C)C(F)CBr + Cl → CC(C)C(F)CCl + Br", "type": "exchange of bromine for chlorine", "reaction_enthalpy_kcal_per_mol": 2.3}
{"reaction": "CC(C)C(F)CBr + C → CBr + CC(C)C(C)F", "type": "exchange of groups with methane", "reaction_enthalpy_kcal_per_mol": 2.4}
{"reaction": "CC(C)C(F)CBr → C=C(F)C(C)C + Br", "type": "loss of hydrogen bromide", "reaction_enthalpy_kcal_per_mol": 14.4}
{"reaction": "CC(C)C(F)CBr + ClCl → CC(CCl)C(F)CBr + Cl", "type": "chlorination of a saturated carbon", "reaction_enthalpy_kcal_per_mol": -28.7}